Calculated enthalpies of isomers (gas phase, 298.15 K, ±0.5 kcal/mol)

C7H12F3NO

isomer                 ΔH relative to the lowest isomer listed (kcal/mol)
NC(=O)CCCCCC(F)(F)F    0.0
CC(=O)NCCCCC(F)(F)F    3.4
CCC/C(=N\CC(F)(F)F)OC  30.0

C7H11N3O2

isomer                 ΔH relative to the lowest isomer listed (kcal/mol)
Cn1ccc(C(=O)OCCN)n1    0.0
CC(=O)Nc1cc(N(C)C)no1  16.8